Bond strengths of Oc1ncc(-c2ccccc2)cn1, calculated (gas phase, 298.15 K, ±0.6 kcal/mol):

| bond | radicals formed | bond dissociation enthalpy (kcal/mol) |
| --- | --- | --- |
| C-C | Oc1nc[c]cn1 + phenyl radical, [c]1ccccc1 | 120.9 |
| C-O | hydroxyl radical, [OH] + [c]1ncc(-c2ccccc2)cn1 | 118.1 |
| C-H | Oc1ncc(-c2cc[c]cc2)cn1 + hydrogen atom, [H] | 113.2 |
| C-H | Oc1ncc(-c2c[c]ccc2)cn1 + hydrogen atom, [H] | 112.9 |
| C-H | Oc1ncc(-c2[c]cccc2)cn1 + hydrogen atom, [H] | 112.7 |
| C-H | Oc1n[c]c(-c2ccccc2)cn1 + hydrogen atom, [H] | 107.2 |
| O-H | [O]c1ncc(-c2ccccc2)cn1 + hydrogen atom, [H] | 99.6 |